Deprotonation enthalpies, calculated (gas phase, 298.15 K, machine-learned potential, ±1.8 kJ/mol)

**OCCCC#CC1CO1**

{"ion_formed": "[O-]CCCC#CC1CO1", "atom": "O", "deprotonation_enthalpy_kj_per_mol": 1548.2}

**C#CC#[N+][O-]**

{"ion_formed": "[C-]#CC#[N+][O-]", "atom": "C", "deprotonation_enthalpy_kj_per_mol": 1468.8}

**C#[N+][O-]**

{"ion_formed": "[C-]#[N+][O-]", "atom": "C", "deprotonation_enthalpy_kj_per_mol": 1422.2}

**C=CCC#[N+][O-]**

{"ion_formed": "C=C[CH-]C#[N+][O-]", "atom": "C", "deprotonation_enthalpy_kj_per_mol": 1478.9}

**CC#[N+][O-]**

{"ion_formed": "[CH2-]C#[N+][O-]", "atom": "C", "deprotonation_enthalpy_kj_per_mol": 1539.0}

**CC(=O)C#[N+][O-]**

{"ion_formed": "[CH2-]C(=O)C#[N+][O-]", "atom": "C", "deprotonation_enthalpy_kj_per_mol": 1441.8}

**COCC#[N+][O-]**

{"ion_formed": "CO[CH-]C#[N+][O-]", "atom": "C", "deprotonation_enthalpy_kj_per_mol": 1515.0}